**Calculated enthalpies of isomers (gas phase, 298.15 K)**

C9H10O (±0.2 kcal/mol)

isomer,enthalpy above the lowest of these (kcal/mol)
C=C/C=C(/C#CC)C(C)=O,3.0
C=C/C=C(\C#CC)C(C)=O,0.0

C9H15NO2 (±0.2 kcal/mol)

isomer,enthalpy above the lowest of these (kcal/mol)
O=C(CC1CCC1)/N=C\CCO,1.8
O=C(CC1CCC1)/N=C/CCO,0.0

C15H21N3O4S2 (±0.3 kcal/mol)

isomer,enthalpy above the lowest of these (kcal/mol)
CO[C@H]1C[C@H](NC(=O)c2ccccc2)S[C@]2(S(N)(=O)=O)CCN[C@@H]12,9.0
CO[C@H]1C[C@H](NC(=O)c2ccccc2)S[C@@]2(S(N)(=O)=O)CCN[C@H]12,5.8
CO[C@H]1C[C@H](NC(=O)c2ccccc2)S[C@@]2(S(N)(=O)=O)CCN[C@@H]12,3.7
CO[C@H]1C[C@@H](NC(=O)c2ccccc2)S[C@]2(S(N)(=O)=O)CCN[C@H]12,0.0

C12H24N4O (±0.3 kcal/mol)

isomer,enthalpy above the lowest of these (kcal/mol)
NC[C@]12CCN[C@H]1O[C@@H]1CCCC[C@@H]1[C@@H]2NN,8.9
NC[C@]12CCN[C@H]1O[C@H]1CCCC[C@H]1[C@@H]2NN,7.2
NC[C@]12CCN[C@H]1O[C@@H]1CCCC[C@H]1[C@@H]2NN,1.8
NC[C@]12CCN[C@H]1O[C@H]1CCCC[C@@H]1[C@H]2NN,0.0

C11H12F3N5OS (±0.3 kcal/mol)

isomer,enthalpy above the lowest of these (kcal/mol)
C[C@H]1S[C@@H](F)CC[C@@H]1N(c1cnnc2onnc12)C(F)F,2.9
C[C@H]1S[C@H](F)CC[C@H]1N(c1cnnc2onnc12)C(F)F,2.4
C[C@H]1S[C@@H](F)CC[C@H]1N(c1cnnc2onnc12)C(F)F,1.2
C[C@H]1S[C@H](F)CC[C@@H]1N(c1cnnc2onnc12)C(F)F,0.0

C6H3F3N6O4S2 (±0.3 kcal/mol)

isomer,enthalpy above the lowest of these (kcal/mol)
O=C(N/C=N/O)C(F)(F)N(C#CF)S(=O)(=O)c1nnns1,3.0
O=C(N/C=N\O)C(F)(F)N(C#CF)S(=O)(=O)c1nnns1,0.0

C4H8N2 (±0.16 kcal/mol)

isomer,enthalpy above the lowest of these (kcal/mol)
N/C=C/C=C/N,2.5
N/C=C\C=C\N,2.1
N/C=C\C=C/N,0.0

C5H5F3O2 (±0.2 kcal/mol)

isomer,enthalpy above the lowest of these (kcal/mol)
FC(F)(F)[C@H]1O[C@H]1[C@@H]1CO1,3.0
FC(F)(F)[C@H]1O[C@H]1[C@H]1CO1,2.6
FC(F)(F)[C@H]1O[C@@H]1[C@H]1CO1,0.7
FC(F)(F)[C@H]1O[C@@H]1[C@@H]1CO1,0.0